Calculated conformers (isolated molecules, atoms numbered as in the SMILES, hydrogens last, machine-learned potential, ±0.004 eV):

CO[C@]12OCC[C@H]1[C@H]2C#C[C@H]1CN1

conformer: shape, ΔE (eV)
- 1: C1-O2-C3-O4 -67°, 0.000
- 2: C1-O2-C3-O4 64°, 0.004
- 3: C1-O2-C3-O4 -67°, 0.010
- 4: C1-O2-C3-O4 64°, 0.021
- 5: C1-O2-C3-O4 -67°, 0.025

CO[C@]12OCC[C@H]1[C@H]2C#C[C@@H]1CN1

- 1: C1-O2-C3-O4 65°, 0.000
- 2: C1-O2-C3-O4 -67°, 0.017
- 3: C1-O2-C3-O4 -67°, 0.036
- 4: C1-O2-C3-O4 64°, 0.041
- 5: C1-O2-C3-O4 -68°, 0.084